**Computed conformers (isolated molecules, atoms numbered as in the SMILES, hydrogens last, from a machine-learned potential, ±0.4 kJ/mol)**

C=CC/C=C/[C@@H]1C[C@@H]1c1ccc([N+](=O)[O-])cc1

conformer: shape | relative energy (kJ/mol)
1: C1-C2-C3-C4 -119°; C2-C3-C4-C5 13°; C4-C5-C6-C7 -150°; C7-C8-C9-C10 37°; C11-C12-N13-O14 -178° | 0.0
2: C1-C2-C3-C4 -10°; C2-C3-C4-C5 113°; C4-C5-C6-C7 -152°; C7-C8-C9-C10 35°; C11-C12-N13-O14 -1° | 0.2
3: C1-C2-C3-C4 -10°; C2-C3-C4-C5 114°; C4-C5-C6-C7 -153°; C7-C8-C9-C10 42°; C11-C12-N13-O14 1° | 0.2
4: C1-C2-C3-C4 117°; C2-C3-C4-C5 122°; C4-C5-C6-C7 -24°; C7-C8-C9-C10 -11°; C11-C12-N13-O14 179° | 2.5

C=CC/C=C\[C@@H]1C[C@@H]1c1ccc([N+](=O)[O-])cc1

1: C1-C2-C3-C4 -118°; C2-C3-C4-C5 -123°; C4-C5-C6-C7 142°; C7-C8-C9-C10 158°; C11-C12-N13-O14 1° | 0.0
2: C1-C2-C3-C4 -3°; C2-C3-C4-C5 111°; C4-C5-C6-C7 -50°; C7-C8-C9-C10 -12°; C11-C12-N13-O14 1° | 1.9
3: C1-C2-C3-C4 118°; C2-C3-C4-C5 -96°; C4-C5-C6-C7 -167°; C7-C8-C9-C10 37°; C11-C12-N13-O14 178° | 2.4
4: C1-C2-C3-C4 -116°; C2-C3-C4-C5 -115°; C4-C5-C6-C7 -150°; C7-C8-C9-C10 34°; C11-C12-N13-O14 0° | 3.1
5: C1-C2-C3-C4 118°; C2-C3-C4-C5 116°; C4-C5-C6-C7 -149°; C7-C8-C9-C10 36°; C11-C12-N13-O14 -3° | 3.2

C=CC/C=C\[C@@H]1C[C@H]1c1ccc([N+](=O)[O-])cc1

1: C1-C2-C3-C4 117°; C2-C3-C4-C5 120°; C4-C5-C6-C7 -153°; C7-C8-C9-C10 30°; C11-C12-N13-O14 180° | 0.0
2: C1-C2-C3-C4 -121°; C2-C3-C4-C5 80°; C4-C5-C6-C7 146°; C7-C8-C9-C10 30°; C11-C12-N13-O14 -180° | 2.7
3: C1-C2-C3-C4 124°; C2-C3-C4-C5 -85°; C4-C5-C6-C7 -149°; C7-C8-C9-C10 119°; C11-C12-N13-O14 178° | 3.5
4: C1-C2-C3-C4 117°; C2-C3-C4-C5 118°; C4-C5-C6-C7 144°; C7-C8-C9-C10 30°; C11-C12-N13-O14 179° | 4.8
5: C1-C2-C3-C4 116°; C2-C3-C4-C5 117°; C4-C5-C6-C7 -53°; C7-C8-C9-C10 33°; C11-C12-N13-O14 1° | 6.3

C=CC/C=C/[C@@H]1C[C@@H]1c1ccco1

1: C1-C2-C3-C4 -10°; C2-C3-C4-C5 117°; C4-C5-C6-C7 -144°; C7-C8-C9-C10 19° | 0.0
2: C1-C2-C3-C4 -14°; C2-C3-C4-C5 107°; C4-C5-C6-C7 -155°; C7-C8-C9-C10 27° | 0.0
3: C1-C2-C3-C4 120°; C2-C3-C4-C5 117°; C4-C5-C6-C7 -149°; C7-C8-C9-C10 170° | 0.4
4: C1-C2-C3-C4 -11°; C2-C3-C4-C5 115°; C4-C5-C6-C7 -149°; C7-C8-C9-C10 -147° | 4.3
5: C1-C2-C3-C4 -8°; C2-C3-C4-C5 118°; C4-C5-C6-C7 113°; C7-C8-C9-C10 19° | 4.7

C=CC/C=C\[C@@H]1C[C@@H]1c1ccco1

1: C1-C2-C3-C4 7°; C2-C3-C4-C5 -79°; C4-C5-C6-C7 -162°; C7-C8-C9-C10 174° | 0.0
2: C1-C2-C3-C4 -9°; C2-C3-C4-C5 85°; C4-C5-C6-C7 -146°; C7-C8-C9-C10 21° | 0.3
3: C1-C2-C3-C4 -11°; C2-C3-C4-C5 108°; C4-C5-C6-C7 -46°; C7-C8-C9-C10 21° | 0.9
4: C1-C2-C3-C4 119°; C2-C3-C4-C5 115°; C4-C5-C6-C7 155°; C7-C8-C9-C10 22° | 4.6
5: C1-C2-C3-C4 -118°; C2-C3-C4-C5 -116°; C4-C5-C6-C7 -74°; C7-C8-C9-C10 19° | 6.6

CC#C[C@@H]1C[C@@H]1/C=C/C(C)=O

1: C5-C6-C7-C8 146°; C7-C8-C9-C10 1° | 0.0
2: C5-C6-C7-C8 144°; C7-C8-C9-C10 -1° | 0.0
3: C5-C6-C7-C8 -16°; C7-C8-C9-C10 -4° | 6.5
4: C5-C6-C7-C8 145°; C7-C8-C9-C10 -179° | 6.5
5: C5-C6-C7-C8 -15°; C7-C8-C9-C10 -2° | 6.9